## Reaction energies (computed, gas phase, 298.15 K, from a machine-learned potential, ±0.7 kcal/mol)

reaction: type | ΔH (kcal/mol) | ΔG (kcal/mol)
O=C(O)c1cccnc1[N+](=O)[O-] + methanol, CO → COC(=O)c1cccnc1[N+](=O)[O-] + water, O: esterification with methanol | -6.2 | -5.1
O=C(O)c1cccnc1[N+](=O)[O-] → 2-nitropyridine, O=[N+]([O-])c1ccccn1 + carbon dioxide, O=C=O: loss of carbon dioxide | -11.1 | -21.9
O=C(O)c1cccnc1[N+](=O)[O-] + nitric acid, O[N+](=O)[O-] → O=C(O)c1c([N+](=O)[O-])ccnc1[N+](=O)[O-] + water, O: nitration of the aromatic ring with nitric acid | -20.4 | -18.8
O=C(O)c1cccnc1[N+](=O)[O-] + nitric acid, O[N+](=O)[O-] → O=C(O)c1ccc([N+](=O)[O-])nc1[N+](=O)[O-] + water, O: nitration of the aromatic ring with nitric acid | -24.3 | -22.9
O=C(O)c1cccnc1[N+](=O)[O-] + methane, C → Cc1cccnc1[N+](=O)[O-] + formic acid, O=CO: exchange of groups with methane | 3.4 | 1.1
O=C(O)c1cccnc1[N+](=O)[O-] + chlorine, ClCl → O=C(O)c1cc(Cl)cnc1[N+](=O)[O-] + hydrogen chloride, Cl: chlorination of the aromatic ring | -26.7 | -26.3
O=C(O)c1cccnc1[N+](=O)[O-] + methylamine, CN → CNC(=O)c1cccnc1[N+](=O)[O-] + water, O: condensation of the acid with methylamine | -9.6 | -8.8
O=C(O)c1cccnc1[N+](=O)[O-] + chlorine, ClCl → O=C(O)c1ccc(Cl)nc1[N+](=O)[O-] + hydrogen chloride, Cl: chlorination of the aromatic ring | -29.0 | -28.5
O=C(O)c1ncccc1Br + hydrogen chloride, Cl → O=C(O)c1ncccc1Cl + hydrogen bromide, Br: exchange of bromine for chlorine | 1.1 | 1.1
O=C(O)c1ncccc1Br + nitric acid, O[N+](=O)[O-] → O=C(O)c1ncc([N+](=O)[O-])cc1Br + water, O: nitration of the aromatic ring with nitric acid | -24.8 | -23.4
O=C(O)c1ncccc1Br + nitric acid, O[N+](=O)[O-] → O=C(O)c1nccc([N+](=O)[O-])c1Br + water, O: nitration of the aromatic ring with nitric acid | -19.6 | -18.5
O=C(O)c1ncccc1Br + methane, C → Cc1ncccc1Br + formic acid, O=CO: exchange of groups with methane | 3.0 | 0.6
O=C(O)c1ncccc1Br + chlorine, ClCl → O=C(O)c1nc(Cl)ccc1Br + hydrogen chloride, Cl: chlorination of the aromatic ring | -29.1 | -28.6
O=C(O)c1ncccc1Br → 3-bromopyridine, Brc1cccnc1 + carbon dioxide, O=C=O: loss of carbon dioxide | -8.3 | -19.3
O=C(O)c1ncccc1Br + methanol, CO → COC(=O)c1ncccc1Br + water, O: esterification with methanol | -2.4 | -1.5
O=C(O)c1ncccc1Br + methylamine, CN → CNC(=O)c1ncccc1Br + water, O: condensation of the acid with methylamine | -9.0 | -8.7